**Geometry (calculated, isolated molecules, Å, at the energy minimum)**

21
C6H11N3S
C -0.36 0.28 -1.04
C -0.77 -0.98 1.11
H 1.96 -0.82 1.31
C 0.24 -0.69 0.01
H -0.31 -2.43 -1.17
H 1.01 -2.71 -0.03
H 0.37 0.44 -1.83
H -1.03 -0.08 1.66
C 0.58 -1.99 -0.72
H 2.25 0.13 -0.16
H -1.69 -1.40 0.69
C -0.75 1.61 -0.49
N 0.16 2.64 -0.45
N -0.34 3.71 0.06
H 1.31 0.82 1.16
H -0.36 -1.71 1.81
H 1.31 -1.81 -1.52
C 1.51 -0.10 0.61
N -1.95 1.87 -0.02
H -1.24 -0.18 -1.47
S -1.92 3.41 0.47

Structure: CC(C)(C)Cc1nnsn1

24
C10H11NOS
H 1.59 -3.20 -0.27
H 0.86 2.66 2.46
C 0.00 -1.51 1.18
H -0.77 1.97 2.59
H -1.78 3.51 -0.62
C 0.67 0.72 1.65
C 0.15 -1.60 -0.31
H -1.23 -0.01 -0.77
H 1.70 -3.37 -2.74
C 1.05 -2.64 -2.27
S 2.24 0.42 1.35
H 0.91 -1.85 1.67
C -0.58 -0.78 -1.17
C -0.43 -0.94 -2.54
H 0.52 2.97 -0.02
C -0.29 2.74 0.66
C 0.10 2.08 1.95
N 0.36 -1.86 -3.10
C 0.99 -2.55 -0.89
H -0.85 -2.11 1.51
C -1.55 3.03 0.32
H -2.37 2.81 0.99
O -0.32 -0.18 1.60
H -0.98 -0.31 -3.22

Structure: C=CCC(=S)OCc1ccncc1

13
C5H7F
H 0.54 -0.80 1.54
H 0.53 2.05 -0.66
C 1.26 1.30 -0.88
C 0.15 -0.41 0.61
H 2.07 1.52 -1.55
H -1.42 1.02 -0.01
F 2.13 -0.82 -0.56
C -1.22 0.20 0.65
C 1.17 0.10 -0.30
H -1.71 0.25 1.61
C -1.03 -1.16 0.03
H -1.39 -2.02 0.57
H -1.08 -1.22 -1.05

Structure: C=C(F)C1CC1

21
C7H7N7
N 1.27 2.28 1.14
N -0.85 -5.03 -1.39
C -0.32 -1.65 -0.49
H -1.17 -1.10 -0.87
C -0.31 4.71 0.67
N -0.33 -3.03 -0.74
H 2.49 0.57 1.53
H -1.62 3.38 -0.32
C 0.08 2.30 0.46
H 0.61 4.82 1.23
N 0.34 -5.04 -0.73
C -0.70 3.51 0.23
C 1.61 1.02 1.10
C 0.67 -1.07 0.19
H -2.15 -3.39 -1.81
C -1.24 -3.78 -1.38
N -0.32 1.12 0.02
H -0.91 5.59 0.49
N 0.66 -3.86 -0.34
N 0.68 0.30 0.44
H 1.51 -1.62 0.57

Structure: C=Cc1ncn(/C=C/n2cnnn2)n1

14
C4H6ClNOS
H 1.46 0.06 -0.01
C 0.22 -1.66 0.48
C 0.47 -0.33 -0.23
C 0.51 -1.56 1.91
H -0.81 -1.96 0.34
C -0.37 2.11 -0.89
S -0.79 0.86 0.32
H 0.64 2.46 -0.71
H 0.33 -0.48 -1.30
H -1.08 2.92 -0.75
N 0.74 -1.44 3.04
O -2.08 0.26 -0.09
H -0.48 1.69 -1.89
Cl 1.24 -2.93 -0.24

Structure: C[S@@](=O)C[C@@H](Cl)C#N